Bond lengths and angles, computed (gas phase, atoms numbered as in the SMILES, hydrogens last):

O=C(CCC(=O)C1CCC1)C(F)F

bond,length (Å)
O1=C2,1.208
C2-C3,1.503
C3-C4,1.514
C4-C5,1.517
C5=O6,1.212
C5-C7,1.499
C7-C8,1.559
C8-C9,1.544
C9-C10,1.544
C2-C11,1.529
C11-F12,1.358
C11-F13,1.352
C10-C7,1.538

angle,value (degrees)
O1-C2-C3,124.5
O1-C2-C11,118.7
C3-C2-C11,116.7
C2-C3-C4,111.5
C3-C4-C5,112.1
C4-C5-O6,121.3
C4-C5-C7,115.9
O6-C5-C7,122.8
C5-C7-C8,114.9
C5-C7-C10,118.9
C8-C7-C10,88.4
C7-C8-C9,87.9
C8-C9-C10,88.7
C9-C10-C7,88.7

O=C(CCC(=O)[C@H]1CO1)c1ccc([N+](=O)[O-])cc1

bond,length (Å)
O1=C2,1.215
C2-C3,1.513
C3-C4,1.515
C4-C5,1.512
C5=O6,1.212
C5-C7,1.493
C7-C8,1.468
C8-O9,1.424
C2-C10,1.497
C10:C11,1.395
C11:C12,1.389
C12:C13,1.385
C13-N14,1.471
N14=O15,1.221
N14-O16,1.222
C13:C17,1.388
C17:C18,1.385
O9-C7,1.427
C18:C10,1.396

angle,value (degrees)
O1-C2-C3,121.0
O1-C2-C10,120.2
C3-C2-C10,118.7
C2-C3-C4,111.1
C3-C4-C5,111.0
C4-C5-O6,122.3
C4-C5-C7,118.0
O6-C5-C7,119.7
C5-C7-C8,118.8
C5-C7-O9,117.0
C8-C7-O9,58.9
C7-C8-O9,59.1
C8-O9-C7,62.0
C2-C10-C11,122.0

O=C(CCC(=O)[N+](=O)[O-])c1ccc(Cl)cc1

bond,length (Å)
O1=C2,1.215
C2-C3,1.518
C3-C4,1.516
C4-C5,1.496
C5=O6,1.181
C5-N7,1.555
N7=O8,1.210
N7-O9,1.224
C2-C10,1.487
C10:C11,1.395
C11:C12,1.389
C12:C13,1.388
C13-Cl14,1.726
C13:C15,1.392
C15:C16,1.385
C16:C10,1.397

angle,value (degrees)
O1-C2-C3,120.0
O1-C2-C10,121.2
C3-C2-C10,118.8
C2-C3-C4,110.6
C3-C4-C5,110.2
C4-C5-O6,129.0
C4-C5-N7,113.7
O6-C5-N7,117.2
C5-N7-O8,116.9
C5-N7-O9,116.0
O8-N7-O9,127.0
C2-C10-C11,122.2
C2-C10-C16,118.4
C11-C10-C16,119.4

O=C(CCC(=O)[N+](=O)[O-])c1cccs1

bond,length (Å)
O1=C2,1.217
C2-C3,1.518
C3-C4,1.516
C4-C5,1.496
C5=O6,1.181
C5-N7,1.556
N7=O8,1.224
N7-O9,1.211
C2-C10,1.464
C10:C11,1.376
C11:C12,1.414
C12:C13,1.371
C13:S14,1.704
S14:C10,1.718

angle,value (degrees)
O1-C2-C3,120.8
O1-C2-C10,121.5
C3-C2-C10,117.6
C2-C3-C4,110.6
C3-C4-C5,110.2
C4-C5-O6,129.1
C4-C5-N7,113.6
O6-C5-N7,117.2
C5-N7-O8,116.0
C5-N7-O9,116.9
O8-N7-O9,127.0
C2-C10-C11,129.0
C2-C10-S14,119.4
C11-C10-S14,111.6

O=C(CCC(=O)c1ccc(F)cc1)B(O)O

bond,length (Å)
O1=C2,1.224
C2-C3,1.522
C3-C4,1.523
C4-C5,1.512
C5=O6,1.220
C5-C7,1.485
C7:C8,1.398
C8:C9,1.385
C9:C10,1.386
C10-F11,1.337
C10:C12,1.383
C12:C13,1.388
C2-B14,1.618
B14-O15,1.346
B14-O16,1.352
C13:C7,1.396

angle,value (degrees)
O1-C2-C3,118.5
O1-C2-B14,118.2
C3-C2-B14,123.2
C2-C3-C4,111.6
C3-C4-C5,112.6
C4-C5-O6,120.9
C4-C5-C7,118.8
O6-C5-C7,120.2
C5-C7-C8,118.4
C5-C7-C13,122.1
C8-C7-C13,119.5
C7-C8-C9,120.6
C8-C9-C10,118.3
C9-C10-F11,118.7

O=C(CCC(=O)c1ccco1)B(O)O

bond,length (Å)
O1=C2,1.224
C2-C3,1.521
C3-C4,1.525
C4-C5,1.508
C5=O6,1.221
C5-C7,1.459
C7:C8,1.364
C8:C9,1.422
C9:C10,1.360
C10:O11,1.351
C2-B12,1.620
B12-O13,1.352
B12-O14,1.345
O11:C7,1.366

angle,value (degrees)
O1-C2-C3,118.6
O1-C2-B12,117.6
C3-C2-B12,123.7
C2-C3-C4,112.1
C3-C4-C5,113.0
C4-C5-O6,122.9
C4-C5-C7,117.6
O6-C5-C7,119.5
C5-C7-C8,131.5
C5-C7-O11,118.3
C8-C7-O11,110.3
C7-C8-C9,106.2
C8-C9-C10,106.0
C9-C10-O11,111.0